# Enthalpies of isomers (calculated, isolated molecules, 298.15 K)

## C13H15N7O3S (±0.015 eV)

{"isomer": "C[C@H]1C[C@](Oc2cc(N)nnn2)(S(C)(=O)=O)[C@@H]2c3ncnnc3[C@@H]12", "enthalpy_above_the_lowest_of_these_ev": 1.375}
{"isomer": "C[C@H]1C[C@](Oc2cc(N)nnn2)(S(C)(=O)=O)[C@H]2c3ncnnc3[C@H]12", "enthalpy_above_the_lowest_of_these_ev": 1.335}
{"isomer": "C[C@H]1C[C@](Oc2cc(N)nnn2)(S(C)(=O)=O)[C@@H]2c3ncnnc3[C@H]12", "enthalpy_above_the_lowest_of_these_ev": 0.085}
{"isomer": "C[C@H]1C[C@](Oc2cc(N)nnn2)(S(C)(=O)=O)[C@H]2c3ncnnc3[C@@H]12", "enthalpy_above_the_lowest_of_these_ev": 0.000}

## C5H4N8O3 (±0.011 eV)

{"isomer": "O=C(OC/N=C\\c1nnon1)c1nn[nH]n1", "enthalpy_above_the_lowest_of_these_ev": 0.136}
{"isomer": "O=C(OC/N=C/c1nnon1)c1nn[nH]n1", "enthalpy_above_the_lowest_of_these_ev": 0.000}

## C15H25N3 (±0.03 eV)

{"isomer": "CCN(C)[C@H](C[C@H]1CN1)c1cnccc1C(C)C", "enthalpy_above_the_lowest_of_these_ev": 1.868}
{"isomer": "CC[C@]1(N(C)c2ncccc2C(C)C)CCNC1", "enthalpy_above_the_lowest_of_these_ev": 0.833}
{"isomer": "CC[C@H]1[C@H](Cn2cc(C)nn2)CC[C@H]2CCC[C@H]21", "enthalpy_above_the_lowest_of_these_ev": 0.762}
{"isomer": "CC[C@H]1CC[C@H](NCc2cccnc2)C[C@@H]1CN", "enthalpy_above_the_lowest_of_these_ev": 0.472}
{"isomer": "CC(C)(C)c1cccc(NC[C@H]2CCCNC2)n1", "enthalpy_above_the_lowest_of_these_ev": 0.000}

## C6H10BN3O4 (±0.03 eV)

{"isomer": "Cc1c(NO)ccn1/C=N/OB(O)O", "enthalpy_above_the_lowest_of_these_ev": 3.400}
{"isomer": "C/C(CCO)=C(/B(O)O)c1nnno1", "enthalpy_above_the_lowest_of_these_ev": 3.310}
{"isomer": "Cc1cnc(NO)nc1B(O)OCO", "enthalpy_above_the_lowest_of_these_ev": 2.672}
{"isomer": "Cc1nc(N(C)C(N)=O)oc1B(O)O", "enthalpy_above_the_lowest_of_these_ev": 0.000}

## C15H18N2OS (±0.04 eV)

{"isomer": "c1c2c(c(CCCC3CC3)c3nsnc13)COCC2", "enthalpy_above_the_lowest_of_these_ev": 1.358}
{"isomer": "CC[C@H]1CCCC[C@@H]1C(=O)c1cccc2nsnc12", "enthalpy_above_the_lowest_of_these_ev": 0.000}

## C10H6ClN (±0.02 eV)

{"isomer": "N#Cc1ccc(C=C=CCl)cc1", "enthalpy_above_the_lowest_of_these_ev": 0.429}
{"isomer": "N#CC=C=Cc1ccc(Cl)cc1", "enthalpy_above_the_lowest_of_these_ev": 0.402}
{"isomer": "C#Cc1c[nH]c2cc(Cl)ccc12", "enthalpy_above_the_lowest_of_these_ev": 0.016}
{"isomer": "C#Cc1cc2cccc(Cl)c2[nH]1", "enthalpy_above_the_lowest_of_these_ev": 0.000}

## C13H19N (±0.01 eV)

{"isomer": "CCC/C=C\\c1cccc(N(C)C)c1", "enthalpy_above_the_lowest_of_these_ev": 0.078}
{"isomer": "CCC/C=C/c1cccc(N(C)C)c1", "enthalpy_above_the_lowest_of_these_ev": 0.000}

## C8H11ClFN3 (±0.01 eV)

{"isomer": "C[C@H](CCl)n1cc(N)c(/C=C/F)n1", "enthalpy_above_the_lowest_of_these_ev": 0.013}
{"isomer": "C[C@H](CCl)n1cc(N)c(/C=C\\F)n1", "enthalpy_above_the_lowest_of_these_ev": 0.000}